# Bond dissociation enthalpy by substituent (computed, gas phase, 298.15 K, machine-learned potential, ±0.02 eV)

| substituent | molecule | product | bond dissociation enthalpy (eV) |
| --- | --- | --- | --- |
| cyclopropyl | O=C(O)CNC(=O)NCC1CC1 | [NH]CC(=O)O + O=[C]NCC1CC1 | 4.070 |
| H | CNC(=O)NCC(=O)O | CN[C]=O + [NH]CC(=O)O | 4.083 |
| hydroxymethyl | O=C(O)CNC(=O)NCCO | [NH]CC(=O)O + O=[C]NCCO | 4.110 |
| phenyl | O=C(O)CNC(=O)NCc1ccccc1 | [NH]CC(=O)O + O=[C]NCc1ccccc1 | 4.111 |
| carboxy | O=C(O)CNC(=O)NCC(=O)O | [NH]CC(=O)O + O=[C]NCC(=O)O | 4.118 |
| acetamido | CC(=O)NCNC(=O)NCC(=O)O | CC(=O)NCN[C]=O + [NH]CC(=O)O | 4.162 |
| hydroxy | O=C(O)CNC(=O)NCO | [NH]CC(=O)O + O=[C]NCO | 4.179 |
| nitro | O=C(O)CNC(=O)NC[N+](=O)[O-] | [NH]CC(=O)O + O=[C]NC[N+](=O)[O-] | 4.268 |

| substituent | molecule | product | bond dissociation enthalpy (eV) |
| --- | --- | --- | --- |
| dimethylamino | CSc1nc(N(C)C)c[nH]1 | CSC1=NC(N(C)C)=C[N]1 + [H] | 3.244 |
| amino | CSc1nc(N)c[nH]1 | CSC1=NC(N)=C[N]1 + [H] | 3.301 |
| phenyl | CSc1nc(-c2ccccc2)c[nH]1 | CSC1=NC(c2ccccc2)=C[N]1 + [H] | 3.582 |
| fluoro | CSc1nc(F)c[nH]1 | CSC1=NC(F)=C[N]1 + [H] | 3.595 |
| cyclopropyl | CSc1nc(C2CC2)c[nH]1 | CSC1=NC(C2CC2)=C[N]1 + [H] | 3.598 |
| acetoxy | CSc1nc(OC(C)=O)c[nH]1 | CSC1=NC(OC(C)=O)=C[N]1 + [H] | 3.637 |
| ethynyl | C#Cc1c[nH]c(SC)n1 | C#CC1=C[N]C(SC)=N1 + [H] | 3.670 |
| methylsulfonyl | CSc1nc(S(C)(=O)=O)c[nH]1 | CSC1=NC(S(C)(=O)=O)=C[N]1 + [H] | 3.893 |

| substituent | molecule | product | bond dissociation enthalpy (eV) |
| --- | --- | --- | --- |
| dimethylamino | CN(C)c1cnc(-c2ccccc2)nc1 | CN(C)c1[c]nc(-c2ccccc2)nc1 + [H] | 4.483 |
| tert-butyl | CC(C)(C)c1cnc(-c2ccccc2)nc1 | CC(C)(C)c1[c]nc(-c2ccccc2)nc1 + [H] | 4.523 |
| methylthio | CSc1cnc(-c2ccccc2)nc1 | CSc1[c]nc(-c2ccccc2)nc1 + [H] | 4.531 |
| hydroxy | Oc1cnc(-c2ccccc2)nc1 | Oc1[c]nc(-c2ccccc2)nc1 + [H] | 4.542 |
| amino | Nc1cnc(-c2ccccc2)nc1 | Nc1[c]nc(-c2ccccc2)nc1 + [H] | 4.559 |
| methyl | Cc1cnc(-c2ccccc2)nc1 | Cc1[c]nc(-c2ccccc2)nc1 + [H] | 4.573 |
| aminomethyl | NCc1cnc(-c2ccccc2)nc1 | NCc1[c]nc(-c2ccccc2)nc1 + [H] | 4.574 |
| carboxy | O=C(O)c1cnc(-c2ccccc2)nc1 | O=C(O)c1[c]nc(-c2ccccc2)nc1 + [H] | 4.644 |